**Bond dissociation enthalpies (calculated, isolated molecules, 298.15 K, ±0.5 kcal/mol)**

CC(S)CCC(=O)O:

| bond | radicals formed | bond dissociation enthalpy (kcal/mol) |
| --- | --- | --- |
| C-C | [CH3] (methyl radical) + O=C(O)CC[CH]S | 84.2 |
| C-S | C[CH]CCC(=O)O + [SH] (sulfanyl radical) | 74.8 |
| C-C | C[CH]S + [CH2]CC(=O)O | 84.3 |
| C-C | [CH2]C(C)S + [CH2]C(=O)O | 86.0 |
| C-C | [CH2]CC(C)S + O=[C]O | 94.0 |
| C-O | CC(S)CC[C]=O + [OH] (hydroxyl radical) | 109.8 |
| C-H | [CH2]C(S)CCC(=O)O + [H] (hydrogen atom) | 102.5 |
| C-H | C[C](S)CCC(=O)O + [H] (hydrogen atom) | 94.0 |
| S-H | CC([S])CCC(=O)O + [H] (hydrogen atom) | 87.6 |
| C-H | CC(S)[CH]CC(=O)O + [H] (hydrogen atom) | 99.1 |
| C-H | CC(S)C[CH]C(=O)O + [H] (hydrogen atom) | 94.8 |
| O-H | CC(S)CCC([O])=O + [H] (hydrogen atom) | 110.1 |

CC(S)CCC(F)(F)F:

| bond | radicals formed | bond dissociation enthalpy (kcal/mol) |
| --- | --- | --- |
| C-C | [CH3] (methyl radical) + FC(F)(F)CC[CH]S | 84.3 |
| C-S | C[CH]CCC(F)(F)F + [SH] (sulfanyl radical) | 74.0 |
| C-C | C[CH]S + [CH2]CC(F)(F)F | 84.3 |
| C-C | [CH2]C(C)S + [CH2]C(F)(F)F | 92.2 |
| C-C | [CH2]CC(C)S + F[C](F)F | 101.7 |
| C-F | CC(S)CC[C](F)F + [F] (fluorine atom) | 127.9 |
| C-H | [CH2]C(S)CCC(F)(F)F + [H] (hydrogen atom) | 100.9 |
| C-H | C[C](S)CCC(F)(F)F + [H] (hydrogen atom) | 93.3 |
| S-H | CC([S])CCC(F)(F)F + [H] (hydrogen atom) | 87.8 |
| C-H | CC(S)[CH]CC(F)(F)F + [H] (hydrogen atom) | 98.7 |
| C-H | CC(S)C[CH]C(F)(F)F + [H] (hydrogen atom) | 102.2 |

CC(S)CCC(N)=O:

| bond | radicals formed | bond dissociation enthalpy (kcal/mol) |
| --- | --- | --- |
| C-C | [CH3] (methyl radical) + NC(=O)CC[CH]S | 83.7 |
| C-S | C[CH]CCC(N)=O + [SH] (sulfanyl radical) | 75.5 |
| C-C | C[CH]S + [CH2]CC(N)=O | 84.7 |
| C-C | [CH2]C(C)S + [CH2]C(N)=O | 86.6 |
| C-C | [CH2]CC(C)S + N[C]=O | 88.5 |
| C-N | CC(S)CC[C]=O + [NH2] (amino radical) | 99.1 |
| C-H | [CH2]C(S)CCC(N)=O + [H] (hydrogen atom) | 101.2 |
| C-H | C[C](S)CCC(N)=O + [H] (hydrogen atom) | 93.7 |
| S-H | CC([S])CCC(N)=O + [H] (hydrogen atom) | 87.5 |
| C-H | CC(S)[CH]CC(N)=O + [H] (hydrogen atom) | 97.9 |
| C-H | CC(S)C[CH]C(N)=O + [H] (hydrogen atom) | 94.8 |
| N-H | CC(S)CCC([NH])=O + [H] (hydrogen atom) | 112.8 |